## Calculated bond strengths (isolated molecules, 298.15 K, some bonds left out, ±0.02 eV)

### [N-]=[N+]=CC(=O)Cc1ccc(N)cc1

bond,radicals formed,bond dissociation enthalpy (eV)
C-H,[N-]=[N+]=CC(=O)Cc1c[c]c(N)cc1 + [H],4.913
C-H,[N-]=[N+]=CC(=O)Cc1[c]cc(N)cc1 + [H],4.882
C-N,[N-]=[N+]=CC(=O)Cc1cc[c]cc1 + [NH2],4.531
C-H,[N-]=[N+]=[C]C(=O)Cc1ccc(N)cc1 + [H],4.525
C-C,[CH2]C(=O)C=[N+]=[N-] + Nc1cc[c]cc1,4.294
N-H,[N-]=[N+]=CC(=O)Cc1ccc([NH])cc1 + [H],3.946
C-C,[CH]=[N+]=[N-] + Nc1ccc(C[C]=O)cc1,3.893
C-H,[N-]=[N+]=CC(=O)[CH]c1ccc(N)cc1 + [H],3.612
C-C,[N-]=[N+]=C[C]=O + [CH2]c1ccc(N)cc1,3.085

### CC#CCC#CCC(C)=O

bond,radicals formed,bond dissociation enthalpy (eV)
C-C,[CH3] + [C]#CCC#CCC(C)=O,5.467
C-C,[C]#CCC#CC + [CH2]C(C)=O,5.142
C-C,[CH2]C#CC + [C]#CCC(C)=O,4.824
C-C,[C]#CC + [CH2]C#CCC(C)=O,4.795
C-H,[CH2]C(=O)CC#CCC#CC + [H],4.155
C-H,[CH2]C#CCC#CCC(C)=O + [H],3.957
C-C,CC#CCC#CC[C]=O + [CH3],3.729
C-H,CC#CCC#C[CH]C(C)=O + [H],3.602
C-H,CC#C[CH]C#CCC(C)=O + [H],3.471
C-C,[CH2]C#CCC#CC + C[C]=O,3.114

### COC(=O)C1CCCC(CN)O1

bond,radicals formed,bond dissociation enthalpy (eV)
C-H,COC(=O)C1[CH]CCC(CN)O1 + [H],4.374
N-H,COC(=O)C1CCCC(C[NH])O1 + [H],4.370
C-H,COC(=O)C1CC[CH]C(CN)O1 + [H],4.368
C-H,[CH2]OC(=O)C1CCCC(CN)O1 + [H],4.310
C-H,COC(=O)C1C[CH]CC(CN)O1 + [H],4.298
C-O,C[O] + NCC1CCCC([C]=O)O1,4.285
C-H,COC(=O)C1CCC[C](CN)O1 + [H],4.178
C-H,COC(=O)C1CCCC([CH]N)O1 + [H],3.993
C-C,CO[C]=O + NCC1CCC[CH]O1,3.821
C-N,[CH2]C1CCCC(C(=O)OC)O1 + [NH2],3.811
C-O,[CH3] + NCC1CCCC(C([O])=O)O1,3.791
C-C,COC(=O)C1CCC[CH]O1 + [CH2]N,3.582